**Effects of one substituent, computed (isolated molecules, 298.15 K, ±0.5 kcal/mol)**

Bond dissociation enthalpy

substituent	molecule	product	bond dissociation enthalpy (kcal/mol)
dimethylphosphino	CP(C)CCCCF	[CH2]CP(C)C + [CH2]CF	88.6
methylthio	CSCCCCF	[CH2]CSC + [CH2]CF	89.4
tert-butyl	CC(C)(C)CCCCF	[CH2]CC(C)(C)C + [CH2]CF	89.5
H	CCCCF	[CH2]C + [CH2]CF	89.7
aminomethyl	NCCCCCF	[CH2]CCN + [CH2]CF	89.8
ethyl	CCCCCCF	[CH2]CCC + [CH2]CF	90.0
methyl	CCCCCF	[CH2]CC + [CH2]CF	90.0
2-hydroxyethyl	OCCCCCCF	[CH2]CCCO + [CH2]CF	90.1
methoxymethyl	COCCCCCF	[CH2]CCOC + [CH2]CF	90.1
propargyl	C#CCCCCCF	C#CCC[CH2] + [CH2]CF	90.3
dimethylamino	CN(C)CCCCF	[CH2]CN(C)C + [CH2]CF	90.3
chloromethyl	FCCCCCCl	[CH2]CF + [CH2]CCCl	90.4
cyanomethyl	N#CCCCCCF	[CH2]CCC#N + [CH2]CF	90.5
hydroxy	OCCCCF	[CH2]CO + [CH2]CF	90.7
2-thienyl	FCCCCc1cccs1	[CH2]CF + [CH2]Cc1cccs1	90.8
carbamoyl	NC(=O)CCCCF	[CH2]CC(N)=O + [CH2]CF	91.0
methoxy	COCCCCF	[CH2]COC + [CH2]CF	91.5
acetoxy	CC(=O)OCCCCF	[CH2]COC(C)=O + [CH2]CF	91.5
fluoro	FCCCCF	[CH2]CF + [CH2]CF	91.6
nitro	O=[N+]([O-])CCCCF	[CH2]C[N+](=O)[O-] + [CH2]CF	91.9

Deprotonation enthalpy

substituent	molecule	product	deprotonation enthalpy (kcal/mol)
methylsulfonyl	CS(=O)(=O)CC(=N)O	CS(=O)(=O)CC(=N)[O-]	333.6
carbamoyl	N=C(O)CC(N)=O	N=C([O-])CC(N)=O	334.1
acetamido	CC(=O)NCC(=N)O	CC(=O)NCC(=N)[O-]	336.9
2-hydroxyethyl	N=C(O)CCCO	N=C([O-])CCCO	337.1
4-cyanophenyl	N#Cc1ccc(CC(=N)O)cc1	N#Cc1ccc(CC(=N)[O-])cc1	337.3
hydroxymethyl	N=C(O)CCO	N=C([O-])CCO	338.0
hydroxy	N=C(O)CO	N=C([O-])CO	338.4
trifluoromethyl	N=C(O)CC(F)(F)F	N=C([O-])CC(F)(F)F	339.0
formyl	N=C(O)CC=O	N=C([O-])CC=O	339.2
acetyl	CC(=O)CC(=N)O	CC(=O)CC(=N)[O-]	341.0
4-pyridyl	N=C(O)Cc1ccncc1	N=C([O-])Cc1ccncc1	341.1
4-fluorophenyl	N=C(O)Cc1ccc(F)cc1	N=C([O-])Cc1ccc(F)cc1	343.7
2-furyl	N=C(O)Cc1ccco1	N=C([O-])Cc1ccco1	346.4
amino	N=C(O)CN	N=C([O-])CN	346.9
aminomethyl	N=C(O)CCN	N=C([O-])CCN	347.3
vinyl	C=CCC(=N)O	C=CCC(=N)[O-]	347.8
isopropyl	CC(C)CC(=N)O	CC(C)CC(=N)[O-]	348.0
4-aminophenyl	N=C(O)Cc1ccc(N)cc1	N=C([O-])Cc1ccc(N)cc1	349.1
benzyl	N=C(O)CCc1ccccc1	N=C([O-])CCc1ccccc1	349.1
ethyl	CCCC(=N)O	CCCC(=N)[O-]	349.2

substituent	molecule	product	deprotonation enthalpy (kcal/mol)
4-chlorophenyl	O=C(O)NC(=S)Nc1ccc(Cl)cc1	O=C(O)[N-]C(=S)Nc1ccc(Cl)cc1	325.0
phenyl	O=C(O)NC(=S)Nc1ccccc1	O=C(O)[N-]C(=S)Nc1ccccc1	327.8
methylthio	CSNC(=S)NC(=O)O	CSNC(=S)[N-]C(=O)O	328.9
oxiranyl	O=C(O)NC(=S)NC1CO1	O=C(O)[N-]C(=S)NC1CO1	332.2
H	NC(=S)NC(=O)O	NC(=S)[N-]C(=O)O	333.7
aminomethyl	NCNC(=S)NC(=O)O	NCNC(=S)[N-]C(=O)O	337.5